Enthalpies of isomers, calculated (isolated molecules, 298.15 K)

C9H15N5OS (±0.011 eV):

| isomer | relative enthalpy (eV) |
| --- | --- |
| NN[C@@H]1CCCC[C@H]1C(=O)Nc1cnsn1 | 0.048 |
| NN[C@@H]1CCCC[C@@H]1C(=O)Nc1cnsn1 | 0.000 |

C9H8F3NO (±0.03 eV):

| isomer | relative enthalpy (eV) |
| --- | --- |
| O=CCNc1cccc(C(F)(F)F)c1 | 1.225 |
| Nc1ccc(C(=O)CC(F)(F)F)cc1 | 0.612 |
| FC(F)(F)/C=N/COc1ccccc1 | 1.950 |
| CC(=O)Nc1ccccc1C(F)(F)F | 0.429 |
| NC(=O)c1cccc(CC(F)(F)F)c1 | 0.000 |
| NCc1ccc(C(F)(F)F)cc1C=O | 1.115 |

C12H13FO3S (±0.012 eV):

| isomer | relative enthalpy (eV) |
| --- | --- |
| C=C[C@@H](O/C=C/S(C)(=O)=O)c1ccc(F)cc1 | 0.000 |
| C=C[C@@H](O/C=C\S(C)(=O)=O)c1ccc(F)cc1 | 0.101 |

C6H6FNS (±0.008 eV):

| isomer | relative enthalpy (eV) |
| --- | --- |
| FC/N=C/c1cccs1 | 0.000 |
| FC/N=C\c1cccs1 | 0.255 |

C9H18O3 (±0.02 eV):

| isomer | relative enthalpy (eV) |
| --- | --- |
| CC(C)(C)C[C@@H](O)[C@H](O)[C@@H]1CO1 | 1.299 |
| C=C(C)CC(COC)(OC)OC | 1.996 |
| CC(=O)CC[C@@H](O)[C@H](O)C(C)C | 0.000 |
| COCC(=O)C[C@@H](O)C(C)(C)C | 0.687 |
| OCC[C@@H](O)[C@H](O)CC1CCC1 | 1.173 |
| CC(C)(C)[C@@H](O)CC(=O)CCO | 0.142 |

C6H12N2O3 (±0.02 eV):

| isomer | relative enthalpy (eV) |
| --- | --- |
| CO/C(COC(C)=O)=N/CN | 1.245 |
| CC[C@@H](N)C(=O)OCC(N)=O | 0.000 |

C10H10F3NO2 (±0.03 eV):

| isomer | relative enthalpy (eV) |
| --- | --- |
| COc1ccc(C/N=C\OC(F)(F)F)cc1 | 1.630 |
| CO[C@@H](Cc1ccc(C(F)(F)F)cc1)N=O | 3.254 |
| O=C(NCC(F)(F)F)OCc1ccccc1 | 0.000 |
| Nc1ccc(CC(=O)[C@@H](O)C(F)(F)F)cc1 | 0.579 |

C4H5FO2 (±0.014 eV):

| isomer | relative enthalpy (eV) |
| --- | --- |
| O=C1C[C@@H](F)CO1 | 0.000 |
| F[C@@H]1C=CCOO1 | 3.466 |
| CC(=O)C(=O)CF | 0.741 |
| O=C1OC[C@@H]1CF | 0.750 |
| O=C=C(CO)CF | 1.413 |
| O=CC[C@@H](F)C=O | 0.925 |